Reaction energies (calculated, isolated molecules, 298.15 K, ±0.6 kcal/mol)

| reaction | type | ΔH (kcal/mol) | Gibbs energy of reaction (kcal/mol) |
| --- | --- | --- | --- |
| CN(C)N1CC1B(O)O + ClCl (chlorine) = CN(CCl)N1CC1B(O)O + Cl (hydrogen chloride) | chlorination of a saturated carbon | -29.8 | -30.1 |
| CN(C)N1CC1Cl + O (water) = CN(C)N1CC1O + Cl (hydrogen chloride) | exchange of chlorine for hydroxyl | 1.3 | 1.6 |
| CN1CC1C(=O)O + C (methane) = CC1CN1C + O=CO (formic acid) | exchange of groups with methane | 8.7 | 6.4 |
| CN1CC1S(C)(=O)=O + ClCl (chlorine) = CN1CC1S(=O)(=O)CCl + Cl (hydrogen chloride) | chlorination of a saturated carbon | -25.2 | -24.4 |
| COC(=O)N1CC1 + ClCl (chlorine) = COC(=O)N1CC1Cl + Cl (hydrogen chloride) | chlorination of a saturated carbon | -31.1 | -30.9 |
| COC(=O)N1CC1N + ClCl (chlorine) = COC(=O)N1CC1(N)Cl + Cl (hydrogen chloride) | chlorination of a saturated carbon | -30.5 | -29.5 |
| COC1CN1CC#N + ClCl (chlorine) = N#CCN1CC1OCCl + Cl (hydrogen chloride) | chlorination of a saturated carbon | -31.0 | -30.3 |
| COCC1CN1[N+](=O)[O-] + ClCl (chlorine) = COC(Cl)C1CN1[N+](=O)[O-] + Cl (hydrogen chloride) | chlorination of a saturated carbon | -32.9 | -32.3 |
| COCN1CC1 + ClCl (chlorine) = COCN1CC1Cl + Cl (hydrogen chloride) | chlorination of a saturated carbon | -29.6 | -29.3 |
| CP(C)C1CN1S + ClCl (chlorine) = CP(C)C1(Cl)CN1S + Cl (hydrogen chloride) | chlorination of a saturated carbon | -30.1 | -29.3 |
| CP(C)N1CC1 + ClCl (chlorine) = CP(CCl)N1CC1 + Cl (hydrogen chloride) | chlorination of a saturated carbon | -25.6 | -25.2 |
| CP(C)N1CC1C1CC1 + [H][H] (hydrogen) = CCCC1CN1P(C)C | opening of the three-membered ring with hydrogen | -35.8 | -28.3 |